Computed electron affinities of radicals (gas phase, 298.15 K, ±1.9 kJ/mol)

radical	anion	electron affinity (kJ/mol)
C[C](N)S(C)=O	C[C-](N)S(C)=O	92
CN(C)C1C[N]1	CN(C)C1C[N-]1	105
[NH]C1COC2SCCC12	[NH-]C1COC2SCCC12	129
[CH2]S(=O)C(C)N	[CH2-]S(=O)C(C)N	176
CCC1[CH]C(=O)OC1	CCC1[CH-]C(=O)OC1	176
CSC=C[CH]C(=O)O	CSC=C[CH-]C(=O)O	188
CP(C)CCCCC[O]	CP(C)CCCCC[O-]	195
CSC=CCC([O])=O	CSC=CCC(=O)[O-]	344